Tautomeric equilibria, computed (isolated molecules, 298.15 K, from a machine-learned potential, ±2 kJ/mol)

tautomer A: tautomer B | ΔH (A to B) (kJ/mol) | ΔG (A to B) (kJ/mol)
- CS(=O)(=O)c1cccc(C(=O)OCC(N)=O)c1: CS(=O)(=O)c1cccc(C(=O)OCC(=N)O)c1 | 51 | 53
- CS(=O)(=O)c1cccc(C(=O)OCC(N)=O)c1: CS(=O)(=O)c1cccc(C(=O)OC=C(N)O)c1 | 103 | 103
- CC(=O)CC=CC(=O)CC(C)=O: C=C(O)CC=CC(=O)CC(C)=O | 49 | 50
- CC(=O)CC=CC(=O)CC(C)=O: C=C(O)C=CC=C(O)CC(C)=O | 67 | 68
- CC(=O)CC=CC(=O)CC(C)=O: C=C(O)C=CC=C(O)CC(=C)O | 108 | 113
- CC(=O)CC=CC(=O)CC(C)=O: C=C(O)CC=CC(=O)C=C(C)O | 35 | 39
- O=C(O)C1CCCCS1: OC(O)=C1CCCCS1 | 75 | 76
- C[Si](C)(C)OC(=O)CC(=O)O: C[Si](C)(C)OC(=O)C=C(O)O | 28 | 32
- C[Si](C)(C)OC(=O)CC(=O)O: C[Si](C)(C)OC(O)=CC(=O)O | 25 | 30
- CC(=O)SCc1ccc(F)cc1: C=C(O)SCc1ccc(F)cc1 | 88 | 91
- CSc1nc2ccc(Cl)cc2[nH]1: CSc1nc2cc(Cl)ccc2[nH]1 | 0 | 0
- C=CC1CCCCC1C(=O)O: C=CC1CCCCC1=C(O)O | 108 | 109
- NCNC(=O)C(N)CO: NCNC(O)C(N)C=O | 85 | 82
- NCNC(=O)C(N)CO: NCNC(O)=C(N)CO | 112 | 110
- NCNC(=O)C(N)CO: NCNC(O)C(N)=CO | 108 | 108
- NCNC(=O)C(N)CO: NCN=C(O)C(N)CO | 56 | 56
- CC(=O)NC1CCCC(C(C)(C)C)O1: CC(O)=NC1CCCC(C(C)(C)C)O1 | 43 | 49
- CC(=O)NC1CCCC(C(C)(C)C)O1: C=C(O)NC1CCCC(C(C)(C)C)O1 | 96 | 100
- O=Cc1cnc(S)cn1: OC=C1C=NC(=S)C=N1 | 68 | 71
- O=Cc1cnc(S)cn1: O=CC1C=NC(=S)C=N1 | 121 | 120
- O=Cc1cnc(S)cn1: O=Cc1c[nH]c(=S)cn1 | 5 | 7
- CN(C)C(=O)CCCO: CN(C)C(O)=CCCO | 94 | 96